Calculated enthalpies of isomers (isolated molecules, 298.15 K, machine-learned potential, ±1.2 kJ/mol):

C10H11ClN2O2:

| isomer | ΔH relative to the lowest isomer listed (kJ/mol) |
| --- | --- |
| CN(/C=C\Cl)Cc1ccc([N+](=O)[O-])cc1 | 6.6 |
| CN(/C=C/Cl)Cc1ccc([N+](=O)[O-])cc1 | 0.0 |

C12H20F2N4O5:

| isomer | ΔH relative to the lowest isomer listed (kJ/mol) |
| --- | --- |
| NC[C@@]1(NC[C@@H]2CCNC2)N[C@](C(=O)O)(C(F)F)[C@H](C(=O)O)O1 | 7.6 |
| NC[C@@]1(NC[C@H]2CCNC2)N[C@@](C(=O)O)(C(F)F)[C@@H](C(=O)O)O1 | 4.4 |
| NC[C@@]1(NC[C@@H]2CCNC2)N[C@](C(=O)O)(C(F)F)[C@@H](C(=O)O)O1 | 2.7 |
| NC[C@@]1(NC[C@@H]2CCNC2)N[C@@](C(=O)O)(C(F)F)[C@H](C(=O)O)O1 | 0.0 |

C17H22N4:

| isomer | ΔH relative to the lowest isomer listed (kJ/mol) |
| --- | --- |
| c1cc(N[C@@H]2CC[C@@H]3NCN[C@@H]3CC2)c2cccnc2c1 | 7.4 |
| c1cc(NC2CC[C@@H]3NCN[C@H]3CC2)c2cccnc2c1 | 5.6 |
| c1cc(N[C@H]2CC[C@@H]3NCN[C@@H]3CC2)c2cccnc2c1 | 0.0 |

C4H8N2O:

| isomer | ΔH relative to the lowest isomer listed (kJ/mol) |
| --- | --- |
| N/C=C/C(=O)CN | 20.4 |
| N/C=C\C(=O)CN | 0.0 |